Electron affinities of radicals, calculated (isolated molecules, 298.15 K, ±0.6 kcal/mol):

radical: anion, electron affinity (kcal/mol)
C#Cc1cccc(C=CCC[NH])c1: C#Cc1cccc(C=CCC[NH-])c1, 26.1
C#Cc1cccc(C=CCNC([CH2])=O)c1: C#Cc1cccc(C=CCNC([CH2-])=O)c1, 37.9
C#CCC=Cc1cccc(NC([CH2])=O)c1: C#CCC=Cc1cccc(NC([CH2-])=O)c1, 45.9
C#Cc1cccc(C=C[CH]C(=O)OC)c1: C#Cc1cccc(C=C[CH-]C(=O)OC)c1, 47.8
C#Cc1cccc(C=C[CH]C=O)c1: C#Cc1cccc(C=C[CH-]C=O)c1, 50.7
C#Cc1cccc(C=CCC[O])c1: C#Cc1cccc(C=CCC[O-])c1, 51.0
C#CCC=Cc1cccc(S([CH2])(=O)=O)c1: C#CCC=Cc1cccc(S([CH2-])(=O)=O)c1, 55.6
C#CCC=Cc1cccc([N]C(C)=O)c1: C#CCC=Cc1cccc([N-]C(C)=O)c1, 63.5
C#Cc1cccc(C=CC[N]C(C)=O)c1: C#Cc1cccc(C=CC[N-]C(C)=O)c1, 68.7
[C]#Cc1cccc(C=CCC(C)C)c1: [C-]#Cc1cccc(C=CCC(C)C)c1, 73.9
[C]#Cc1cccc(C=CCC(C)(C)C)c1: [C-]#Cc1cccc(C=CCC(C)(C)C)c1, 74.1
[C]#Cc1cccc(C=CCC(=O)OC)c1: [C-]#Cc1cccc(C=CCC(=O)OC)c1, 75.0
[C]#Cc1cccc(C=CCCN)c1: [C-]#Cc1cccc(C=CCCN)c1, 75.1
[C]#CCC=Cc1cccc(Cc2ccccc2)c1: [C-]#CCC=Cc1cccc(Cc2ccccc2)c1, 75.3
[C]#Cc1cccc(C=CCCO)c1: [C-]#Cc1cccc(C=CCCO)c1, 76.4
[C]#Cc1cccc(C=CCNC(C)=O)c1: [C-]#Cc1cccc(C=CCNC(C)=O)c1, 77.1
[C]#Cc1cccc(C=CCCl)c1: [C-]#Cc1cccc(C=CCCl)c1, 77.5
[C]#Cc1cccc(C=CCBr)c1: [C-]#Cc1cccc(C=CCBr)c1, 77.7
[C]#Cc1cccc(C=CCC=O)c1: [C-]#Cc1cccc(C=CCC=O)c1, 77.7
[C]#CCC=Cc1cccc(S(C)(=O)=O)c1: [C-]#CCC=Cc1cccc(S(C)(=O)=O)c1, 80.1
[C]#CCC=Cc1cccc(NC(C)=O)c1: [C-]#CCC=Cc1cccc(NC(C)=O)c1, 80.5